Computed acidities (gas phase, 298.15 K, from a machine-learned potential, ±2 kJ/mol):

**CC(C)(C)N1CCC(N)CC1=O**

ion formed: atom, deprotonation enthalpy (kJ/mol)
CC(C)(C)N1CCC(N)[CH-]C1=O: C, 1549
CC(C)(C)N1CCC([NH-])CC1=O: N, 1609

**CN(C)CC=NCC(N)=O**

CN(C)CC=N[CH-]C(N)=O: C, 1494
CN(C)CC=NCC([NH-])=O: N, 1499

**Oc1nc2ccc(Cl)cc2[nH]1**

[O-]c1nc2ccc(Cl)cc2[nH]1: O, 1371
Oc1nc2ccc(Cl)cc2[n-]1: N, 1392

**CC(=O)Nc1cscc1C(=O)O**

CC(=O)Nc1cscc1C(=O)[O-]: O, 1368
CC(=O)[N-]c1cscc1C(=O)O: N, 1418

**CC(=O)Nc1onc(C(CO)(CB(O)O)C(N)=O)c1C(C)(C)C**

CC(=O)[N-]c1onc(C(CO)(CB(O)O)C(N)=O)c1C(C)(C)C: N, 1364
CC(=O)Nc1onc(C(CO)(CB(O)O)C([NH-])=O)c1C(C)(C)C: N, 1419
CC(=O)Nc1onc(C(CO)(CB([O-])O)C(N)=O)c1C(C)(C)C: O, 1458
[CH2-]C(=O)Nc1onc(C(CO)(CB(O)O)C(N)=O)c1C(C)(C)C: C, 1467

**FC(F)(F)c1ncc[nH]1**

FC(F)(F)c1ncc[n-]1: N, 1401

**C1CC2CCOCC23CNCC3C1**

C1CC2CCOCC23C[N-]CC3C1: N, 1624

**C=CCC=NC[N+](=O)[O-]**

C=CCC=N[CH-][N+](=O)[O-]: C, 1429

**CCCC(=O)N(C)CC(=O)O**

CCCC(=O)N(C)CC(=O)[O-]: O, 1397
CCCC(=O)N(C)[CH-]C(=O)O: C, 1509

**C=CCCc1cccc(N)c1**

C=CCCc1cccc([NH-])c1: N, 1530